Computed proton affinities (gas phase, 298.15 K, ±2 kJ/mol)

**C=CCC(N)C(=O)O**

ion formed,atom,proton affinity (kJ/mol)
C=CCC([NH3+])C(=O)O,N,915.8

**C=CCC(Nc1ccncc1)C(=O)O**

ion formed,atom,proton affinity (kJ/mol)
C=CCC(Nc1cc[nH+]cc1)C(=O)O,N,999.4
C=CCC([NH2+]c1ccncc1)C(=O)O,N,897.9
C=CCC(Nc1ccncc1)C(O)=[OH+],O,825.5